Electron affinities of radicals, calculated (gas phase, 298.15 K, ±0.4 kcal/mol):

radical: anion, electron affinity (kcal/mol)
[O]CCC(Br)CO: [O-]CCC(Br)CO, 66.7
[O]CC(Br)CCO: [O-]CC(Br)CCO, 74.2